# Bond lengths and angles, computed (isolated molecules, atoms numbered as in the SMILES, hydrogens last)

## CC(C)CNS(=O)(=O)c1cccc(Cl)c1

bond: length (Å)
C1-C2: 1.524
C2-C3: 1.523
C2-C4: 1.523
C4-N5: 1.462
N5-S6: 1.630
S6=O7: 1.425
S6=O8: 1.425
S6-C9: 1.770
C9:C10: 1.390
C10:C11: 1.391
C11:C12: 1.389
C12:C13: 1.391
C13-Cl14: 1.729
C13:C15: 1.387
C15:C9: 1.392

angle: value (degrees)
C1-C2-C3: 110.7
C1-C2-C4: 111.7
C3-C2-C4: 109.0
C2-C4-N5: 111.4
C4-N5-S6: 119.3
N5-S6-O7: 105.8
N5-S6-O8: 107.2
N5-S6-C9: 105.9
O7-S6-O8: 122.5
O7-S6-C9: 107.6
O8-S6-C9: 106.8
S6-C9-C10: 119.7
S6-C9-C15: 118.8
C10-C9-C15: 121.5

## CC(C)CNS(=O)(=O)c1cccc(S(C)(=O)=O)c1

bond: length (Å)
C1-C2: 1.522
C2-C3: 1.523
C2-C4: 1.523
C4-N5: 1.463
N5-S6: 1.625
S6=O7: 1.426
S6=O8: 1.425
S6-C9: 1.769
C9:C10: 1.393
C10:C11: 1.390
C11:C12: 1.391
C12:C13: 1.390
C13-S14: 1.768
S14-C15: 1.766
S14=O16: 1.432
S14=O17: 1.432
C13:C18: 1.390
C18:C9: 1.390

angle: value (degrees)
C1-C2-C3: 111.2
C1-C2-C4: 111.3
C3-C2-C4: 109.3
C2-C4-N5: 110.7
C4-N5-S6: 120.3
N5-S6-O7: 106.2
N5-S6-O8: 107.1
N5-S6-C9: 106.0
O7-S6-O8: 122.5
O7-S6-C9: 107.3
O8-S6-C9: 106.6
S6-C9-C10: 119.8
S6-C9-C18: 119.1
C10-C9-C18: 121.1

## CC(C)c1cccc(S(=O)(=O)NCC#N)c1

bond: length (Å)
C1-C2: 1.527
C2-C3: 1.529
C2-C4: 1.510
C4:C5: 1.396
C5:C6: 1.390
C6:C7: 1.389
C7:C8: 1.391
C8-S9: 1.758
S9=O10: 1.423
S9=O11: 1.426
S9-N12: 1.649
N12-C13: 1.449
C13-C14: 1.476
C14#N15: 1.156
C8:C16: 1.391
C16:C4: 1.392

angle: value (degrees)
C1-C2-C3: 111.1
C1-C2-C4: 111.9
C3-C2-C4: 110.5
C2-C4-C5: 121.3
C2-C4-C16: 120.5
C5-C4-C16: 118.3
C4-C5-C6: 121.4
C5-C6-C7: 120.3
C6-C7-C8: 118.4
C7-C8-S9: 119.1
C7-C8-C16: 121.6
S9-C8-C16: 119.3
C8-S9-O10: 108.3
C8-S9-O11: 108.1

## CC(C)c1cccc(S(=O)(=O)NCC(=O)O)c1

bond: length (Å)
C1-C2: 1.528
C2-C3: 1.528
C2-C4: 1.510
C4:C5: 1.393
C5:C6: 1.393
C6:C7: 1.386
C7:C8: 1.392
C8-S9: 1.762
S9=O10: 1.424
S9=O11: 1.426
S9-N12: 1.645
N12-C13: 1.447
C13-C14: 1.512
C14=O15: 1.201
C14-O16: 1.343
C8:C17: 1.389
C17:C4: 1.397

angle: value (degrees)
C1-C2-C3: 110.8
C1-C2-C4: 111.3
C3-C2-C4: 111.3
C2-C4-C5: 121.1
C2-C4-C17: 120.6
C5-C4-C17: 118.3
C4-C5-C6: 121.4
C5-C6-C7: 120.2
C6-C7-C8: 118.5
C7-C8-S9: 119.3
C7-C8-C17: 121.6
S9-C8-C17: 119.1
C8-S9-O10: 108.5
C8-S9-O11: 107.3

## CC(C)c1cccc(S(=O)(=O)NCC(F)(F)F)c1

bond: length (Å)
C1-C2: 1.528
C2-C3: 1.527
C2-C4: 1.510
C4:C5: 1.393
C5:C6: 1.393
C6:C7: 1.387
C7:C8: 1.393
C8-S9: 1.763
S9=O10: 1.425
S9=O11: 1.423
S9-N12: 1.643
N12-C13: 1.448
C13-C14: 1.509
C14-F15: 1.335
C14-F16: 1.342
C14-F17: 1.327
C8:C18: 1.389
C18:C4: 1.397

angle: value (degrees)
C1-C2-C3: 110.8
C1-C2-C4: 111.0
C3-C2-C4: 111.5
C2-C4-C5: 121.1
C2-C4-C18: 120.6
C5-C4-C18: 118.3
C4-C5-C6: 121.4
C5-C6-C7: 120.2
C6-C7-C8: 118.5
C7-C8-S9: 119.2
C7-C8-C18: 121.5
S9-C8-C18: 119.2
C8-S9-O10: 107.6
C8-S9-O11: 108.3

## CC(C)c1cccc(S(=O)(=O)NCC(N)=O)c1

bond: length (Å)
C1-C2: 1.528
C2-C3: 1.528
C2-C4: 1.511
C4:C5: 1.393
C5:C6: 1.394
C6:C7: 1.386
C7:C8: 1.393
C8-S9: 1.765
S9=O10: 1.427
S9=O11: 1.424
S9-N12: 1.642
N12-C13: 1.451
C13-C14: 1.524
C14-N15: 1.355
C14=O16: 1.215
C8:C17: 1.389
C17:C4: 1.397

angle: value (degrees)
C1-C2-C3: 110.7
C1-C2-C4: 111.3
C3-C2-C4: 111.3
C2-C4-C5: 121.2
C2-C4-C17: 120.6
C5-C4-C17: 118.3
C4-C5-C6: 121.4
C5-C6-C7: 120.3
C6-C7-C8: 118.5
C7-C8-S9: 119.4
C7-C8-C17: 121.5
S9-C8-C17: 119.1
C8-S9-O10: 107.0
C8-S9-O11: 108.6